**Geometry and vibrations, computed (gas phase, Å, at the energy minimum)**

C=C[C@H]1CC[C@@H]1[C@@H](C)n1cnc(OC(F)(F)F)n1, C11H14F3N3O:

Frequencies (harmonic, cm-1): 3, 33, 44, 59, 92, 100, 118, 126, 165, 170, 212, 232, 267, 273, 336, 362, 371, 402, 438, 454, 469, 497, 554, 624, 632, 666, 671, 695, 740, 750, 804, 815, 825, 856, 933, 937, 938, 944, 969, 984, 1008, 1015, 1039, 1050, 1077, 1098, 1112, 1131, 1161, 1212, 1218, 1231, 1247, 1253, 1258, 1261, 1262, 1272, 1290, 1298, 1321, 1324, 1344, 1363, 1395, 1407, 1417, 1468, 1480, 1488, 1497, 1506, 1509, 1512, 1585, 1691, 3025, 3044, 3049, 3052, 3065, 3068, 3121, 3130, 3133, 3137, 3140, 3145, 3236, 3266
Zero-point energy: 157.2 kcal/mol
Entropy at 298.15 K (vibrations below 60 cm^-1 counted as 60): 551.8 J/(mol K)
Rotational constants (GHz): 0.858, 0.236, 0.208

32
C=C[C@H]1CC[C@@H]1[C@@H](C)n1cnc(OC(F)(F)F)n1
H -1.012 1.021 -3.425
N 0.861 0.061 0.925
H -0.223 1.679 -0.954
C -2.097 -1.091 3.950
H -0.989 -2.684 -0.823
N 0.100 -1.480 2.287
H 1.057 2.369 -2.986
C 0.531 0.963 -1.289
H 2.675 2.518 -0.541
C 1.533 0.741 -0.176
C -0.563 -0.315 2.369
H 1.737 -1.873 0.960
C -0.169 -0.282 -1.888
O -1.602 -0.065 3.210
H 2.923 1.831 1.071
C -1.480 -0.696 -1.323
C 0.992 -1.200 1.347
F -3.118 -0.599 4.632
N -0.165 0.660 1.580
H 2.008 0.872 -2.896
F -1.213 -1.572 4.811
C -1.741 -1.905 -0.828
H -2.706 -2.148 -0.406
H 1.426 2.697 0.702
C 2.183 2.028 0.298
C 1.032 1.320 -2.702
F -2.537 -2.092 3.200
H 0.527 -1.127 -1.884
H 0.094 -0.171 -4.138
H -2.252 0.067 -1.304
C -0.107 0.438 -3.260
H 2.295 0.036 -0.519

O=C(O)c1cc2c(c(NC(=O)c3cn[nH]c3)c1)CCCCC2, C16H17N3O3:

Frequencies (harmonic, cm-1): 28, 34, 45, 58, 60, 90, 113, 136, 160, 170, 199, 212, 249, 271, 294, 307, 337, 353, 375, 411, 435, 464, 493, 500, 519, 546, 568, 581, 598, 614, 624, 633, 674, 692, 716, 764, 766, 784, 809, 849, 855, 861, 878, 886, 890, 922, 931, 949, 954, 970, 984, 1007, 1023, 1052, 1064, 1102, 1119, 1124, 1161, 1166, 1173, 1201, 1210, 1220, 1234, 1252, 1263, 1286, 1299, 1310, 1342, 1351, 1366, 1370, 1378, 1383, 1391, 1401, 1406, 1435, 1453, 1483, 1489, 1491, 1501, 1503, 1507, 1508, 1545, 1609, 1631, 1658, 1745, 1793, 3009, 3018, 3020, 3028, 3044, 3064, 3075, 3083, 3101, 3125, 3197, 3205, 3242, 3282, 3625, 3680, 3780
Zero-point energy: 199.0 kcal/mol
Entropy at 298.15 K (vibrations below 60 cm^-1 counted as 60): 590.4 J/(mol K)
Rotational constants (GHz): 0.373, 0.178, 0.127

39
O=C(O)c1cc2c(c(NC(=O)c3cn[nH]c3)c1)CCCCC2
O 2.636 1.616 3.978
C 0.888 1.029 1.832
H -1.075 -3.297 1.220
H 0.580 -4.730 -0.151
N -0.551 1.731 0.043
H -1.283 -1.742 -2.555
C -0.821 3.174 -1.853
H -1.430 -3.769 -1.179
H 1.596 -2.058 3.008
C 2.358 0.471 3.722
H 3.435 -0.170 5.094
H 0.480 -3.678 1.928
C -0.297 -0.664 0.551
C 1.153 -1.292 2.388
C -0.281 1.925 -1.288
C 0.291 -1.653 1.358
C -0.557 3.617 -3.133
C 0.027 0.677 0.802
C -1.268 -1.052 -0.528
N -1.221 4.776 -3.274
C -1.672 4.163 -1.308
O 0.336 1.121 -1.962
O 2.863 -0.565 4.424
H 1.138 2.066 2.014
H -0.074 -3.818 -2.286
H 0.314 -1.377 -1.946
H 1.480 -3.251 -0.429
H -0.832 2.543 0.565
C -0.451 -3.325 -1.388
H -1.742 -0.155 -0.919
N -1.914 5.135 -2.176
C -0.000 -3.113 1.129
H 0.044 3.184 -3.911
C 0.482 -3.645 -0.225
H -1.251 5.372 -4.080
H -2.133 4.206 -0.335
C -0.636 -1.842 -1.682
C 1.448 0.045 2.635
H -2.063 -1.657 -0.080

CC(C)(C)N1CC[C@](C)(C=O)C1, C10H19NO:

Frequencies (harmonic, cm-1): 35, 40, 79, 128, 190, 227, 241, 253, 260, 270, 294, 315, 334, 352, 369, 384, 407, 452, 481, 499, 560, 694, 761, 796, 841, 904, 927, 934, 943, 950, 958, 991, 1007, 1024, 1044, 1046, 1072, 1095, 1149, 1169, 1200, 1206, 1250, 1255, 1263, 1292, 1302, 1314, 1350, 1359, 1387, 1401, 1403, 1405, 1422, 1426, 1484, 1491, 1492, 1497, 1498, 1502, 1510, 1511, 1514, 1525, 1533, 1775, 2915, 2945, 2950, 3036, 3037, 3039, 3042, 3053, 3078, 3106, 3110, 3112, 3116, 3117, 3118, 3120, 3122, 3125, 3128
Zero-point energy: 174.9 kcal/mol
Entropy at 298.15 K (vibrations below 60 cm^-1 counted as 60): 471.2 J/(mol K)
Rotational constants (GHz): 1.754, 0.552, 0.526

31
CC(C)(C)N1CC[C@](C)(C=O)C1
C -2.228 1.075 -0.878
H -1.853 2.084 -0.710
H -1.914 0.746 -1.867
H 0.087 -0.244 2.329
H -2.080 -0.099 2.356
H 3.886 -0.841 -0.845
H 0.260 -1.592 1.190
H 2.824 -0.779 -2.243
C 1.883 -0.167 1.083
H 1.801 2.267 -0.263
C 0.499 0.017 -0.899
O 3.485 1.779 -1.255
H 0.305 -0.983 -1.316
H 0.275 0.750 -1.674
H 2.504 -1.945 -0.951
H -3.318 1.102 -0.870
H -1.887 -1.986 0.695
H -1.772 -1.649 -1.037
C 1.975 0.076 -0.448
C 2.467 1.485 -0.677
N -0.263 0.282 0.312
C -2.181 -1.293 -0.092
H 2.563 -0.959 1.393
H 2.145 0.735 1.636
C -2.335 0.583 1.546
H -3.268 -1.324 -0.170
C 0.419 -0.512 1.329
C -1.727 0.138 0.218
H -1.981 1.580 1.805
C 2.850 -0.934 -1.165
H -3.422 0.607 1.465

[N-]=[N+]=C/C=C/CN, C4H7N3:

Frequencies (harmonic, cm-1): 62, 124, 136, 207, 268, 309, 412, 468, 498, 544, 597, 806, 852, 931, 974, 1032, 1114, 1160, 1182, 1194, 1262, 1314, 1329, 1405, 1449, 1511, 1655, 1695, 2122, 2988, 3054, 3152, 3159, 3238, 3502, 3592
Zero-point energy: 70.5 kcal/mol
Entropy at 298.15 K (vibrations below 60 cm^-1 counted as 60): 364.6 J/(mol K)
Rotational constants (GHz): 13.700, 0.895, 0.882

14
[N-]=[N+]=C/C=C/CN
N 4.041 -1.334 -0.500
H 1.544 -2.011 1.152
C -1.476 0.613 -0.437
C 0.785 -0.419 -0.225
C -0.491 -0.327 0.174
H -2.308 0.048 -0.862
H -0.995 1.149 -1.263
H -2.761 2.077 0.204
N 2.976 -1.335 -0.097
H 1.137 0.210 -1.036
H -1.316 2.102 0.953
H -0.852 -0.939 0.993
N -2.036 1.489 0.594
C 1.752 -1.323 0.351

CC(=O)Nc1cocc1C(=O)O, C7H7NO4:

Frequencies (harmonic, cm-1): 48, 63, 93, 107, 120, 189, 203, 300, 342, 351, 446, 526, 566, 577, 615, 617, 645, 686, 699, 763, 796, 810, 846, 908, 968, 1025, 1060, 1062, 1112, 1195, 1226, 1236, 1281, 1307, 1377, 1409, 1461, 1481, 1498, 1560, 1605, 1653, 1752, 1779, 3058, 3134, 3164, 3292, 3340, 3588, 3778
Zero-point energy: 88.2 kcal/mol
Entropy at 298.15 K (vibrations below 60 cm^-1 counted as 60): 439.4 J/(mol K)
Rotational constants (GHz): 1.495, 0.692, 0.474

19
CC(=O)Nc1cocc1C(=O)O
H 1.433 -2.987 -0.443
O 0.663 0.566 -2.328
H 0.574 -0.895 -0.799
O -1.188 2.188 1.516
N 0.224 -0.816 0.143
H -0.063 -3.772 0.080
C 0.777 -3.161 0.407
C -0.308 1.546 -0.415
H -1.090 3.591 0.005
C -0.871 2.575 0.276
C -0.282 0.428 0.489
H 0.385 2.597 -3.301
H -1.016 0.405 2.599
O 0.037 2.718 -2.409
O -0.175 -1.800 2.136
C 0.240 -1.882 0.995
H 1.310 -3.702 1.182
C -0.828 0.867 1.653
C 0.177 1.536 -1.785

O=S(=O)(Nc1ccc(Br)cc1Nc1cnc(S)s1)[C@H]1C[C@@H]2C[C@@H]2S1, C14H14BrN3O2S4:

Frequencies (harmonic, cm-1): 16, 23, 39, 52, 59, 74, 78, 96, 112, 128, 143, 163, 173, 177, 219, 226, 234, 250, 276, 285, 296, 306, 346, 356, 371, 391, 412, 419, 465, 469, 508, 527, 536, 557, 567, 596, 600, 608, 619, 660, 676, 683, 703, 736, 745, 799, 812, 827, 830, 844, 853, 869, 891, 894, 898, 909, 953, 968, 985, 997, 1024, 1059, 1064, 1089, 1102, 1104, 1120, 1129, 1169, 1178, 1189, 1193, 1205, 1217, 1237, 1280, 1284, 1300, 1303, 1315, 1326, 1354, 1379, 1396, 1440, 1450, 1470, 1490, 1495, 1499, 1548, 1583, 1629, 1643, 2709, 3063, 3079, 3115, 3137, 3183, 3195, 3213, 3223, 3227, 3231, 3232, 3442, 3591
Zero-point energy: 169.0 kcal/mol
Entropy at 298.15 K (vibrations below 60 cm^-1 counted as 60): 677.3 J/(mol K)
Rotational constants (GHz): 0.153, 0.128, 0.078

38
O=S(=O)(Nc1ccc(Br)cc1Nc1cnc(S)s1)[C@H]1C[C@@H]2C[C@@H]2S1
C -1.424 -1.071 0.522
H -0.718 -2.949 1.306
C 1.743 1.268 -1.722
C 2.296 -3.035 -1.884
C -1.325 -2.076 1.487
H 2.106 0.421 -2.284
C 1.415 -2.219 -0.040
H -0.797 -0.271 -1.236
H 2.408 3.326 -1.215
S 0.113 1.832 -2.200
C 1.942 1.367 -0.236
S 0.806 -2.396 -2.499
C 0.420 -1.850 -0.895
O -2.593 3.244 -1.202
H 0.053 3.652 -0.617
N -0.759 -1.131 -0.698
H -3.331 -0.757 3.900
N -2.418 1.023 -0.231
C -2.263 0.029 0.774
C -0.173 2.587 -0.567
H -2.787 0.766 -1.134
C -2.013 -1.940 2.682
C 0.704 1.867 0.466
H 0.165 1.015 0.883
Br -1.844 -3.305 3.974
C 2.697 2.285 -1.163
N 2.475 -2.893 -0.606
C -2.946 0.135 1.977
C -2.815 -0.841 2.957
H 0.923 2.547 1.288
S 3.436 -3.789 -2.977
S -1.913 2.567 -0.148
H 3.752 2.096 -1.293
H 1.428 -2.017 1.019
H 2.499 0.583 0.255
O -1.992 2.990 1.211
H -3.570 1.001 2.141
H 4.301 -4.063 -1.994